Calculated vibrations (gas phase, harmonic):

C=C(/C=C/S(C)(=O)=O)C(C)=O, C7H10O3S

Vibrational wavenumbers, cm⁻¹: 34, 40, 83, 112, 160, 181, 199, 215, 266, 302, 324, 358, 391, 435, 485, 506, 543, 604, 636, 714, 730, 774, 828, 864, 970, 971, 981, 989, 992, 1012, 1050, 1167, 1172, 1215, 1334, 1352, 1366, 1377, 1408, 1443, 1461, 1463, 1482, 1490, 1632, 1677, 1747, 3052, 3061, 3126, 3155, 3162, 3166, 3169, 3177, 3241, 3258
Zero-point energy: 4.408 eV
Entropy at 298.15 K (vibrations below 60 cm^-1 counted as 60): 458.3 J/(mol K)
Rotational constants (GHz): 2.154, 0.464, 0.418

C=C(/C=C\S(C)(=O)=O)C(C)=O, C7H10O3S

Vibrational wavenumbers, cm⁻¹: 50, 89, 102, 118, 142, 161, 204, 228, 268, 307, 335, 360, 403, 446, 484, 507, 556, 600, 669, 686, 728, 750, 785, 827, 941, 958, 980, 988, 989, 994, 1049, 1150, 1173, 1215, 1348, 1354, 1364, 1382, 1408, 1445, 1457, 1470, 1476, 1488, 1634, 1683, 1747, 3055, 3057, 3132, 3153, 3158, 3163, 3169, 3180, 3199, 3253
Zero-point energy: 4.403 eV
Entropy at 298.15 K (vibrations below 60 cm^-1 counted as 60): 450.9 J/(mol K)
Rotational constants (GHz): 1.658, 0.763, 0.668

C=C(/C=C\S(C)(=O)=O)C1CCC1, C9H14O2S

Vibrational wavenumbers, cm⁻¹: 34, 50, 73, 125, 153, 158, 207, 224, 242, 302, 311, 346, 389, 457, 478, 497, 555, 594, 655, 704, 724, 772, 791, 800, 835, 914, 939, 945, 959, 964, 977, 980, 985, 993, 1054, 1070, 1135, 1167, 1199, 1222, 1230, 1249, 1260, 1262, 1277, 1286, 1347, 1367, 1382, 1406, 1456, 1461, 1467, 1483, 1492, 1518, 1659, 1678, 3026, 3055, 3062, 3063, 3072, 3118, 3124, 3125, 3138, 3154, 3166, 3181, 3195, 3255
Zero-point energy: 5.889 eV
Entropy at 298.15 K (vibrations below 60 cm^-1 counted as 60): 466.2 J/(mol K)
Rotational constants (GHz): 1.842, 0.428, 0.413

C=C(/C=C/S(C)(=O)=O)CC(C)=O, C8H12O3S

Vibrational wavenumbers, cm⁻¹: 30, 38, 63, 95, 117, 129, 150, 193, 206, 227, 285, 313, 360, 372, 437, 476, 493, 525, 537, 545, 629, 706, 770, 816, 829, 858, 872, 909, 938, 975, 987, 1003, 1009, 1041, 1050, 1169, 1177, 1240, 1256, 1307, 1321, 1352, 1356, 1376, 1397, 1449, 1460, 1462, 1472, 1484, 1488, 1642, 1680, 1771, 3044, 3060, 3060, 3116, 3120, 3149, 3166, 3167, 3168, 3177, 3200, 3242
Zero-point energy: 5.177 eV
Entropy at 298.15 K (vibrations below 60 cm^-1 counted as 60): 488.6 J/(mol K)
Rotational constants (GHz): 1.383, 0.453, 0.389

C=C(/C=C\S(C)(=O)=O)OC(F)(F)F, C6H7F3O3S

Vibrational wavenumbers, cm⁻¹: 16, 33, 60, 92, 144, 156, 211, 216, 235, 289, 341, 371, 375, 434, 461, 496, 507, 570, 579, 628, 660, 676, 714, 769, 784, 819, 881, 942, 959, 975, 981, 992, 1022, 1169, 1201, 1213, 1226, 1270, 1317, 1352, 1372, 1397, 1434, 1458, 1464, 1664, 1693, 3063, 3161, 3167, 3174, 3183, 3202, 3285
Zero-point energy: 3.649 eV
Entropy at 298.15 K (vibrations below 60 cm^-1 counted as 60): 475.8 J/(mol K)
Rotational constants (GHz): 1.533, 0.393, 0.379

C=C(/C=C/S(C)(=O)=O)c1ccc(C#N)cc1, C12H11NO2S

Vibrational wavenumbers, cm⁻¹: 31, 37, 51, 81, 106, 130, 161, 179, 209, 223, 234, 275, 316, 328, 381, 398, 410, 482, 506, 510, 541, 545, 593, 608, 658, 662, 711, 758, 773, 809, 831, 854, 862, 869, 943, 972, 982, 983, 989, 998, 1010, 1040, 1127, 1139, 1174, 1201, 1222, 1225, 1299, 1316, 1334, 1353, 1366, 1378, 1432, 1448, 1461, 1462, 1547, 1600, 1637, 1658, 1675, 2282, 3061, 3152, 3165, 3168, 3178, 3193, 3194, 3197, 3211, 3213, 3248
Zero-point energy: 5.539 eV
Entropy at 298.15 K (vibrations below 60 cm^-1 counted as 60): 521.6 J/(mol K)
Rotational constants (GHz): 0.927, 0.215, 0.189